Calculated bonds broken and formed (gas phase, 298.15 K, bond dissociation enthalpies in kJ/mol, from a machine-learned potential, ±2 kJ/mol)

COC(CC(C)C)=NCB(O)O + S -> CS + CCCC(=NCB(O)O)OC: ΔH 27.6 kJ/mol
  broken: C-C in COC(CC(C)C)=NCB(O)O 372.9, S-H in S 380.5
  formed: C-S in CS 311.1, C-H in CCCC(=NCB(O)O)OC 414.7

C#CCOC(=O)C(N)C=C + OO -> C=CC(N)C(=O)OCO + C#CO: ΔH -217.1 kJ/mol
  broken: C-C in C#CCOC(=O)C(N)C=C 509.6, O-O in OO 209.5
  formed: C-O in C=CC(N)C(=O)OCO 423.9, C-O in C#CO 512.3